Calculated conformers of Nc1ccoc1N[C@H](O)[C@H]1CS[C@H]2C[C@@H]3CC[C@@H]3C[C@H]2C1 (isolated molecules, atoms numbered as in the SMILES, hydrogens last, ±0.1 kcal/mol):

conformer	shape	ΔE (kcal/mol)
1	H22-N1-C2-C3 -47°; O5-C6-N7-C8 -81°; C6-N7-C8-O9 -68°; N7-C8-O9-H28 58°; N7-C8-C10-C11 63°	0.00
2	H22-N1-C2-C3 -162°; O5-C6-N7-C8 -94°; C6-N7-C8-O9 -168°; N7-C8-O9-H28 46°; N7-C8-C10-C11 -80°	0.98
3	H22-N1-C2-C3 178°; O5-C6-N7-C8 128°; C6-N7-C8-O9 87°; N7-C8-O9-H28 48°; N7-C8-C10-C11 179°; hydrogen bond N1-H···O9 2.17 Å	1.66
4	H22-N1-C2-C3 -57°; O5-C6-N7-C8 -122°; C6-N7-C8-O9 -94°; N7-C8-O9-H28 -46°; N7-C8-C10-C11 165°; hydrogen bond N1-H···O9 2.24 Å	2.36
5	H22-N1-C2-C3 177°; O5-C6-N7-C8 -119°; C6-N7-C8-O9 -94°; N7-C8-O9-H28 -48°; N7-C8-C10-C11 170°; hydrogen bond N1-H···O9 2.25 Å	2.95